Calculated bonds broken and formed (isolated molecules, 298.15 K, bond dissociation enthalpies in kJ/mol, ±2 kJ/mol):

CC(C)c1cc(O)no1 + ammonia (N) → CC(C)c1cc(N)no1 + water (O); broken C-O in CC(C)c1cc(O)no1 489.7, N-H in ammonia (N) 448.6; formed C-N in CC(C)c1cc(N)no1 458.0, O-H in water (O) 496.4; ΔH 938.3 - 954.4 = -16.1 kJ/mol

CC(C)c1ccno1 + bromine (BrBr) → Brc1ccno1 + CC(C)Br; broken C-C in CC(C)c1ccno1 460.4, Br-Br in bromine (BrBr) 192.5; formed C-Br in Brc1ccno1 352.7, C-Br in CC(C)Br 297.8; ΔH 652.9 - 650.5 = 2.4 kJ/mol

CCc1cc(CC)on1 + water (O) → CCc1cc(O)on1 + ethane (CC); broken C-C in CCc1cc(CC)on1 463.8, O-H in water (O) 496.4; formed C-O in CCc1cc(O)on1 495.5, C-H in ethane (CC) 422.8; ΔH 960.2 - 918.3 = 41.9 kJ/mol

CCc1cc(CN)no1 + ammonia (N) → CCc1cc(N)no1 + methylamine (CN); broken C-C in CCc1cc(CN)no1 421.6, N-H in ammonia (N) 448.6; formed C-N in CCc1cc(N)no1 457.4, C-H in methylamine (CN) 387.8; ΔH 870.2 - 845.2 = 25.0 kJ/mol

CCc1cc(SC)no1 + methane (C) → propane (CCC) + CSc1ccon1; broken C-C in CCc1cc(SC)no1 464.8, C-H in methane (C) 438.0; formed C-C in propane (CCC) 372.4, C-H in CSc1ccon1 495.0; ΔH 902.8 - 867.4 = 35.4 kJ/mol

CCc1ccno1 + bromine (BrBr) → bromoethane (CCBr) + Brc1ccno1; broken C-C in CCc1ccno1 465.8, Br-Br in bromine (BrBr) 192.5; formed C-Br in bromoethane (CCBr) 296.5, C-Br in Brc1ccno1 352.7; ΔH 658.3 - 649.2 = 9.1 kJ/mol